## Calculated conformers (gas phase, atoms numbered as in the SMILES, hydrogens last, ±0.1 kcal/mol)

### C=CO[C@H](Cl)/C=C\C=O

| conformer | shape | relative energy (kcal/mol) |
| --- | --- | --- |
| 1 | C1-C2-O3-C4 6°; C2-O3-C4-Cl5 -78°; O3-C4-C6-C7 -143°; C6-C7-C8-O9 -9° | 0.00 |
| 2 | C1-C2-O3-C4 172°; C2-O3-C4-Cl5 -74°; O3-C4-C6-C7 -144°; C6-C7-C8-O9 -5° | 0.74 |
| 3 | C1-C2-O3-C4 -1°; C2-O3-C4-Cl5 -158°; O3-C4-C6-C7 -134°; C6-C7-C8-O9 7° | 2.15 |
| 4 | C1-C2-O3-C4 173°; C2-O3-C4-Cl5 -70°; O3-C4-C6-C7 26°; C6-C7-C8-O9 -176° | 2.23 |
| 5 | C1-C2-O3-C4 154°; C2-O3-C4-Cl5 61°; O3-C4-C6-C7 -136°; C6-C7-C8-O9 -11° | 2.52 |

### C=CO[C@H](Cl)/C=C/CC

| conformer | shape | relative energy (kcal/mol) |
| --- | --- | --- |
| 1 | C1-C2-O3-C4 6°; C2-O3-C4-Cl5 -76°; O3-C4-C6-C7 -128°; C6-C7-C8-C9 -1° | 0.00 |
| 2 | C1-C2-O3-C4 7°; C2-O3-C4-Cl5 -77°; O3-C4-C6-C7 -128°; C6-C7-C8-C9 117° | 0.05 |
| 3 | C1-C2-O3-C4 6°; C2-O3-C4-Cl5 -77°; O3-C4-C6-C7 -127°; C6-C7-C8-C9 -119° | 0.06 |
| 4 | C1-C2-O3-C4 176°; C2-O3-C4-Cl5 -71°; O3-C4-C6-C7 -128°; C6-C7-C8-C9 -1° | 0.70 |
| 5 | C1-C2-O3-C4 176°; C2-O3-C4-Cl5 -70°; O3-C4-C6-C7 -127°; C6-C7-C8-C9 119° | 0.77 |

### C=CO[C@H](Cl)/C=C\CC

| conformer | shape | relative energy (kcal/mol) |
| --- | --- | --- |
| 1 | C1-C2-O3-C4 7°; C2-O3-C4-Cl5 -77°; O3-C4-C6-C7 -152°; C6-C7-C8-C9 -112° | 0.00 |
| 2 | C1-C2-O3-C4 -180°; C2-O3-C4-Cl5 -71°; O3-C4-C6-C7 -155°; C6-C7-C8-C9 -112° | 0.74 |
| 3 | C1-C2-O3-C4 178°; C2-O3-C4-Cl5 -71°; O3-C4-C6-C7 -141°; C6-C7-C8-C9 122° | 0.90 |
| 4 | C1-C2-O3-C4 6°; C2-O3-C4-Cl5 -76°; O3-C4-C6-C7 45°; C6-C7-C8-C9 -105° | 1.69 |

### C=CO[C@H](Cl)/C=C\CN

| conformer | shape | relative energy (kcal/mol) |
| --- | --- | --- |
| 1 | C1-C2-O3-C4 6°; C2-O3-C4-Cl5 -78°; O3-C4-C6-C7 -145°; C6-C7-C8-N9 -15°; C7-C8-N9-H18 179° | 0.00 |
| 2 | C1-C2-O3-C4 8°; C2-O3-C4-Cl5 -77°; O3-C4-C6-C7 -134°; C6-C7-C8-N9 -123°; C7-C8-N9-H18 67° | 0.28 |
| 3 | C1-C2-O3-C4 176°; C2-O3-C4-Cl5 -72°; O3-C4-C6-C7 -149°; C6-C7-C8-N9 -8°; C7-C8-N9-H18 -67° | 0.62 |
| 4 | C1-C2-O3-C4 4°; C2-O3-C4-Cl5 -77°; O3-C4-C6-C7 -154°; C6-C7-C8-N9 55°; C7-C8-N9-H18 180° | 0.67 |
| 5 | C1-C2-O3-C4 -180°; C2-O3-C4-Cl5 -71°; O3-C4-C6-C7 -148°; C6-C7-C8-N9 131°; C7-C8-N9-H18 -68° | 0.92 |